# Tautomers, calculated (gas phase, 298.15 K, ±0.5 kcal/mol)

| tautomer A | tautomer B | ΔH (A to B) (kcal/mol) | ΔG (A to B) (kcal/mol) |
| --- | --- | --- | --- |
| CC(=O)NCC(C)(C)NC(C)=O | CC(=O)NC(C)(C)CN=C(C)O | 12.6 | 13.6 |
| CC(=O)NCC(C)(C)NC(C)=O | C=C(O)NCC(C)(C)NC(=C)O | 54.0 | 54.9 |
| CC(=O)NCC(C)(C)NC(C)=O | CC(=O)NCC(C)(C)N=C(C)O | 18.2 | 18.6 |
| CC(=O)NCC(C)(C)NC(C)=O | C=C(O)NCC(C)(C)NC(C)=O | 27.5 | 27.6 |
| CC(=O)NCC(C)(C)O | CC(O)=NCC(C)(C)O | 12.7 | 12.6 |
| CC(=O)NCC(C)(C)O | C=C(O)NCC(C)(C)O | 25.9 | 27.0 |
| CC(=O)NCC(C)(C)OC(C)=O | C=C(O)OC(C)(C)CN=C(C)O | 38.1 | 39.3 |
| CC(=O)NCC(C)(C)OC(C)=O | CC(=O)OC(C)(C)CN=C(C)O | 13.6 | 14.5 |
| CC(=O)NCC(C)(C)OC(C)=O | C=C(O)NCC(C)(C)OC(=C)O | 53.8 | 54.7 |
| CC(=O)NCC(C)(C)OC(C)=O | C=C(O)NCC(C)(C)OC(C)=O | 26.4 | 26.6 |
| CC(=O)NCC(C)(C)S | C=C(O)NCC(C)(C)S | 25.2 | 26.0 |
| CC(=O)NCC(C)(C)S | CC(O)=NCC(C)(C)S | 13.4 | 13.7 |
| CC(=O)NCC(C)(C)S(C)(=O)=O | CC(O)=NCC(C)(C)S(C)(=O)=O | 12.7 | 14.2 |
| CC(=O)NCC(C)(C)S(C)(=O)=O | C=C(O)NCC(C)(C)S(C)(=O)=O | 26.8 | 27.7 |
| CC(=O)NCC(C)(C)c1ccccc1 | C=C(O)NCC(C)(C)c1ccccc1 | 25.0 | 25.9 |
| CC(=O)NCC(C)(C)c1ccccc1 | CC(O)=NCC(C)(C)c1ccccc1 | 13.0 | 14.0 |
| CC(=O)OC(C)(C)CBr | C=C(O)OC(C)(C)CBr | 27.3 | 28.2 |
| CC(=O)OC(C)(C)CC#N | C=C(O)OC(C)(C)CC#N | 27.5 | 28.4 |